Reaction enthalpies from bond strengths, calculated (gas phase, 298.15 K, bond dissociation enthalpies in kJ/mol, ±3 kJ/mol):

C[N+](C)([O-])CCc1ccc(C#N)cc1 + chloromethane, CCl -> methane, C + C[N+](C)([O-])CCc1ccc(C#N)c(Cl)c1
Broken: H-C in C[N+](C)([O-])CCc1ccc(C#N)cc1 478.4, C-Cl in chloromethane, CCl 349.7
Formed: H-C in methane, C 438.0, C-Cl in C[N+](C)([O-])CCc1ccc(C#N)c(Cl)c1 404.2
ΔH = 828.1 - 842.2 = -14.1 kJ/mol